**Calculated bond strengths (gas phase, 298.15 K, from a machine-learned potential, ±1.9 kJ/mol)**

CC(O)CN=[N+]=[N-]:

bond	radicals formed	bond dissociation enthalpy (kJ/mol)
C-N	[CH2]C(C)O + [N]=[N+]=[N-]	310.3
C-C	C[CH]O + [CH2]N=[N+]=[N-]	333.2
C-C	[CH3] (methyl radical) + [N-]=[N+]=NC[CH]O	368.2
C-H	CC(O)[CH]N=[N+]=[N-] + [H] (hydrogen atom)	387.2
C-H	C[C](O)CN=[N+]=[N-] + [H] (hydrogen atom)	395.3
C-O	C[CH]CN=[N+]=[N-] + [OH] (hydroxyl radical)	408.6
C-H	[CH2]C(O)CN=[N+]=[N-] + [H] (hydrogen atom)	430.7
O-H	CC([O])CN=[N+]=[N-] + [H] (hydrogen atom)	450.0

NC(F)C(=O)NCF:

bond	radicals formed	bond dissociation enthalpy (kJ/mol)
C-C	N[CH]F + O=[C]NCF	359.8
C-H	N[C](F)C(=O)NCF + [H] (hydrogen atom)	365.0
C-N	[NH2] (amino radical) + O=C([CH]F)NCF	367.7
C-N	NC(F)[C]=O + [NH]CF	407.2
C-F	N[CH]C(=O)NCF + [F] (fluorine atom)	413.6
C-H	NC(F)C(=O)N[CH]F + [H] (hydrogen atom)	413.9
C-N	[NH]C(=O)C(N)F + [CH2]F	427.4
N-H	[NH]C(F)C(=O)NCF + [H] (hydrogen atom)	427.9
C-F	[CH2]NC(=O)C(N)F + [F] (fluorine atom)	454.3
N-H	NC(F)C(=O)[N]CF + [H] (hydrogen atom)	462.5

COC(=O)C1CC(N(C)C)C(=O)O1:

bond	radicals formed	bond dissociation enthalpy (kJ/mol)
C-N	COC(=O)C1C[CH]C(=O)O1 + C[N]C	309.6
C-N	C[N]C1CC(C(=O)OC)OC1=O + [CH3] (methyl radical)	323.7
C-H	COC(=O)C1C[C](N(C)C)C(=O)O1 + [H] (hydrogen atom)	338.9
C-C	CO[C]=O + CN(C)C1C[CH]OC1=O	372.6
C-H	COC(=O)[C]1CC(N(C)C)C(=O)O1 + [H] (hydrogen atom)	373.1
C-O	[CH3] (methyl radical) + CN(C)C1CC(C([O])=O)OC1=O	374.2
C-H	[CH2]N(C)C1CC(C(=O)OC)OC1=O + [H] (hydrogen atom)	389.4
C-H	COC(=O)C1[CH]C(N(C)C)C(=O)O1 + [H] (hydrogen atom)	416.7
C-H	[CH2]OC(=O)C1CC(N(C)C)C(=O)O1 + [H] (hydrogen atom)	418.3
C-O	C[O] (methoxy radical) + CN(C)C1CC([C]=O)OC1=O	422.8